**Proton affinities (computed, isolated molecules, 298.15 K, ±0.02 eV)**

NC1CCC=CC1C1CO1:

ion formed: atom, proton affinity (eV)
- [NH3+]C1CCC=CC1C1CO1: N, 9.946

NCc1cc2ccc(O)cc2o1:

- [NH3+]Cc1cc2ccc(O)cc2o1: N, 9.512
- NCc1cc2ccc([OH2+])cc2o1: O, 7.831

CN(C)C=C(B(O)O)C1CC1:

- C[NH+](C)C=C(B(O)O)C1CC1: N, 10.033

COC(=O)CC(=O)c1cccc(C(N)=O)c1:

- COC(=O)CC(=O)c1cccc(C(N)=[OH+])c1: O, 9.294
- COC(=O)CC(=[OH+])c1cccc(C(N)=O)c1: O, 9.218

C=CCC=CC(OC=C)S(C)(=O)=O:

- C=CCC=CC(OC=C)S(C)(=O)=[OH+]: O, 8.607
- C=CCC=CC([OH+]C=C)S(C)(=O)=O: O, 8.240

CC(=O)OC(C)CO:

- CC(=[OH+])OC(C)CO: O, 9.089
- CC(=O)[OH+]C(C)CO: O, 8.158

CS(=O)(=O)C1CCN(c2ccccc2)C(=O)C1:

- CS(=O)(=O)C1CCN(c2ccccc2)C(=[OH+])C1: O, 9.816

CC#CCN=C=N:

- CC#CCN=C=[NH2+]: N, 9.049
- CC#CC[NH+]=C=N: N, 8.895

CSCCc1cccc(CN)c1:

- CSCCc1cccc(C[NH3+])c1: N, 9.833
- C[SH+]CCc1cccc(CN)c1: S, 9.092